Calculated positions (Å), relaxed molecules. Atoms in no particular order

Positions:
H1 1.084 0.823 -0.501
N2 1.639 -0.087 1.364
H3 2.619 -0.304 1.256
H4 1.582 0.827 1.791
N5 -1.195 2.168 -2.024
C6 -1.374 -0.234 -0.995
H7 -2.406 -0.449 -0.726
C8 -1.288 1.105 -1.579
H9 -0.352 -0.799 2.048
N10 -1.076 -0.725 1.327
H11 -1.054 -0.953 -1.751
C12 0.963 -0.098 0.077
H13 1.377 -0.904 -0.534
C14 -0.518 -0.369 0.247

SMILES: N#CCC(=N)CN


Positions:
H1 -0.981 0.560 -3.495
C2 -0.110 0.747 -2.887
C3 -0.291 -1.371 0.911
H4 -3.808 -0.922 4.525
C5 0.388 -0.202 1.463
O6 2.165 1.655 -5.450
H7 1.562 1.505 1.260
C8 -0.144 0.620 -1.505
H9 -2.766 -2.287 5.016
C10 -1.240 -1.978 2.932
H11 -1.073 0.356 -1.020
H12 -0.132 -1.599 -0.138
C13 0.997 0.869 -0.734
N14 1.117 1.276 -4.948
H15 -2.114 -0.640 5.017
C16 2.220 1.416 -2.755
O17 -0.469 -2.295 3.800
H18 3.050 1.502 -0.788
O19 0.101 1.004 -5.570
C20 1.075 1.136 -3.486
O21 -2.454 -1.460 3.137
C22 0.996 0.748 0.729
H23 0.454 -0.146 2.542
H24 3.118 1.725 -3.265
C25 -2.801 -1.321 4.521
C26 2.168 1.288 -1.377
N27 -1.030 -2.184 1.562

SMILES: COC(=O)/N=C\C=C/c1ccc([N+](=O)[O-])cc1


Positions:
H1 1.040 2.608 -1.794
O2 -1.249 0.666 1.542
C3 0.102 2.062 -1.678
H4 1.468 -2.844 1.769
H5 0.690 0.070 -2.563
C6 0.387 0.582 -1.658
H7 -0.271 3.356 0.078
H8 -1.074 -3.412 0.516
S9 -0.116 1.107 0.778
C10 1.315 -1.810 1.464
P11 0.588 -1.834 -0.221
C12 0.293 -0.056 -0.488
H13 -1.742 -2.321 -0.699
C14 -1.121 -2.371 0.194
H15 0.673 -1.315 2.192
H16 -0.530 2.324 -2.526
H17 -1.666 2.370 -0.439
H18 2.281 -1.310 1.443
O19 1.084 1.483 1.472
H20 -1.563 -1.764 0.981
C21 -0.583 2.411 -0.358

SMILES: CP(C)C1=CCCS1(=O)=O


Positions:
H1 2.045 -1.850 -1.628
H2 -0.972 -2.363 1.554
C3 -0.307 1.841 1.056
C4 -1.814 -1.675 1.664
H5 -1.399 0.429 -0.060
C6 -1.327 -0.259 1.949
H7 0.408 -1.426 0.301
C8 -0.662 0.418 0.747
C9 0.581 -0.351 0.282
H10 1.220 1.095 -1.212
C11 1.026 0.030 -1.120
C12 2.189 -0.777 -1.601
H13 1.418 -0.147 0.953
H14 -2.179 0.351 2.253
N15 -0.128 -0.220 -2.071
H16 0.340 1.997 1.916
O17 -0.380 0.645 -2.888
O18 -0.727 -1.284 -1.966
H19 4.184 -0.838 -2.265
C20 -0.721 2.890 0.347
H21 -1.364 2.761 -0.514
H22 3.493 0.843 -1.928
O23 -2.668 -1.747 0.535
H24 -2.132 -1.715 -0.263
H25 -0.435 3.899 0.610
H26 -2.402 -2.026 2.510
H27 -0.631 -0.289 2.792
C28 3.349 -0.229 -1.951

SMILES: C=C[C@H](CCO)C[C@@H](C=C)[N+](=O)[O-]


Positions:
N1 -0.506 -1.700 -0.560
F2 -0.406 3.630 1.378
C3 0.018 -2.984 -0.239
O4 -0.682 -3.914 -0.889
H5 0.941 -0.929 0.701
C6 0.105 -0.741 0.025
H7 1.155 1.477 1.075
H8 -1.142 0.803 -0.869
C9 -0.311 0.633 -0.200
O10 0.941 -3.229 0.496
F11 0.982 3.774 -0.260
C12 -0.055 3.073 0.214
H13 -0.295 -4.763 -0.644
F14 -1.070 3.230 -0.633
C15 0.322 1.640 0.405

SMILES: O=C(O)/N=C/C=C/C(F)(F)F


Positions:
C1 0.302 -0.388 0.845
H2 2.431 0.453 -0.616
H3 1.199 -0.810 1.287
O4 -0.588 -0.518 2.998
H5 -0.064 -1.921 -1.996
H6 -2.078 0.733 0.280
H7 -2.826 -0.359 1.447
C8 1.538 0.624 -1.217
H9 1.427 -2.002 -1.034
H10 2.443 -0.636 -2.869
C11 1.497 -0.324 -2.434
S12 -2.566 1.754 2.414
C13 -0.716 -0.164 1.682
C14 -2.051 0.397 1.310
H15 -1.182 0.044 3.509
H16 -0.590 0.283 -0.989
C17 0.338 -0.156 -0.620
H18 1.418 1.693 -1.381
H19 0.857 0.072 -3.221
H20 -1.528 2.558 2.153
C21 0.736 -1.334 -1.550

SMILES: O/C(=C/C1CCC1)CS